Weakest bonds of unstable molecules, calculated (gas phase, 298.15 K, ±2 kJ/mol)

| molecule | weakest bond | bond dissociation enthalpy (kJ/mol) |
| --- | --- | --- |
| CC(CC[N+](=O)[O-])OO | O-O | 192.7 |